## Reaction enthalpies from bond strengths, calculated (gas phase, 298.15 K, bond dissociation enthalpies in kJ/mol, from a machine-learned potential, ±2 kJ/mol)

C#CC1CCC(=O)C(C)C1 + O (water) -> C#CC1CCC(=O)C(CO)C1 + [H][H] (hydrogen); broken C-H in C#CC1CCC(=O)C(C)C1 426.7, O-H in O (water) 496.4; formed C-O in C#CC1CCC(=O)C(CO)C1 404.6, H-H in [H][H] (hydrogen) 435.4; ΔH 923.1 - 840.0 = 83.1 kJ/mol

C#CC1CCC(=O)C(C=C)C1 + ClCl (chlorine) -> C=CCl (vinyl chloride) + C#CC1CCC(=O)C(Cl)C1; broken C-C in C#CC1CCC(=O)C(C=C)C1 383.6, Cl-Cl in ClCl (chlorine) 242.0; formed C-Cl in C=CCl (vinyl chloride) 396.0, C-Cl in C#CC1CCC(=O)C(Cl)C1 313.3; ΔH 625.6 - 709.3 = -83.7 kJ/mol

C#CC1CCC(=O)C(CO)C1 + F (hydrogen fluoride) -> C#CF (fluoroacetylene) + O=C1CCCCC1CO; broken C-C in C#CC1CCC(=O)C(CO)C1 521.4, F-H in F (hydrogen fluoride) 570.3; formed C-F in C#CF (fluoroacetylene) 542.4, C-H in O=C1CCCCC1CO 416.3; ΔH 1091.7 - 958.7 = 133.0 kJ/mol